Bond dissociation enthalpies (calculated, isolated molecules, 298.15 K, ±0.5 kcal/mol)

OB(O)c1nccnn1:

| bond | radicals formed | bond dissociation enthalpy (kcal/mol) |
| --- | --- | --- |
| B-O | hydroxyl radical ([OH]) + O[B]c1nccnn1 | 145.2 |
| O-H | [O]B(O)c1nccnn1 + hydrogen atom ([H]) | 110.0 |
| C-H | OB(O)c1nc[c]nn1 + hydrogen atom ([H]) | 108.2 |
| C-B | O[B]O + [c]1nccnn1 | 108.1 |
| C-H | OB(O)c1n[c]cnn1 + hydrogen atom ([H]) | 96.9 |

CSCC(C)C:

| bond | radicals formed | bond dissociation enthalpy (kcal/mol) |
| --- | --- | --- |
| C-H | [CH2]C(C)CSC + hydrogen atom ([H]) | 101.8 |
| C-H | CSC[C](C)C + hydrogen atom ([H]) | 95.5 |
| C-H | [CH2]SCC(C)C + hydrogen atom ([H]) | 93.1 |
| C-H | CS[CH]C(C)C + hydrogen atom ([H]) | 93.1 |
| C-C | C[CH]CSC + methyl radical ([CH3]) | 87.1 |
| C-C | [CH2]SC + isopropyl radical (C[CH]C) | 80.3 |
| C-S | C[S] + [CH2]C(C)C | 73.1 |
| C-S | methyl radical ([CH3]) + CC(C)C[S] | 73.0 |

CN(C)C1CCC(=O)N1:

| bond | radicals formed | bond dissociation enthalpy (kcal/mol) |
| --- | --- | --- |
| N-H | CN(C)C1CCC(=O)[N]1 + hydrogen atom ([H]) | 109.6 |
| C-H | CN(C)C1[CH]CC(=O)N1 + hydrogen atom ([H]) | 98.1 |
| C-H | CN(C)C1C[CH]C(=O)N1 + hydrogen atom ([H]) | 95.1 |
| C-H | [CH2]N(C)C1CCC(=O)N1 + hydrogen atom ([H]) | 92.3 |
| C-H | CN(C)[C]1CCC(=O)N1 + hydrogen atom ([H]) | 91.7 |
| C-N | methyl radical ([CH3]) + C[N]C1CCC(=O)N1 | 79.6 |
| C-N | C[N]C + O=C1CC[CH]N1 | 76.7 |

Nc1nc(C=O)n[nH]1:

| bond | radicals formed | bond dissociation enthalpy (kcal/mol) |
| --- | --- | --- |
| C-N | amino radical ([NH2]) + O=Cc1n[c][nH]n1 | 113.5 |
| C-C | Nc1n[c]n[nH]1 + formyl radical ([CH]=O) | 102.2 |
| N-H | NC1=NC(C=O)=N[N]1 + hydrogen atom ([H]) | 93.4 |
| N-H | [NH]c1nc(C=O)n[nH]1 + hydrogen atom ([H]) | 92.3 |
| C-H | Nc1nc([C]=O)n[nH]1 + hydrogen atom ([H]) | 92.0 |

C=CCOC(=O)OC:

| bond | radicals formed | bond dissociation enthalpy (kcal/mol) |
| --- | --- | --- |
| C-H | [CH]=CCOC(=O)OC + hydrogen atom ([H]) | 111.8 |
| C-H | C=[C]COC(=O)OC + hydrogen atom ([H]) | 109.8 |
| C-O | C=CC[O] + CO[C]=O | 102.4 |
| C-O | C=CCO[C]=O + methoxy radical (C[O]) | 102.3 |
| C-H | [CH2]OC(=O)OCC=C + hydrogen atom ([H]) | 99.8 |
| C-C | vinyl radical ([CH]=C) + [CH2]OC(=O)OC | 99.8 |
| C-O | C=CCOC([O])=O + methyl radical ([CH3]) | 87.9 |
| C-H | C=C[CH]OC(=O)OC + hydrogen atom ([H]) | 83.4 |
| C-O | allyl radical ([CH2]C=C) + COC([O])=O | 74.2 |

C#Cc1cc(N)on1:

| bond | radicals formed | bond dissociation enthalpy (kcal/mol) |
| --- | --- | --- |
| C-C | [C]#C + Nc1c[c]no1 | 140.9 |
| C-H | [C]#Cc1cc(N)on1 + hydrogen atom ([H]) | 133.9 |
| C-H | C#Cc1[c]c(N)on1 + hydrogen atom ([H]) | 122.6 |
| C-N | C#Cc1c[c]on1 + amino radical ([NH2]) | 112.9 |
| N-H | C#Cc1cc([NH])on1 + hydrogen atom ([H]) | 87.5 |